Binding of pairs of molecules, computed (isolated molecules, best geometry found, against the relaxed molecules far apart, ±0.4 kJ/mol):

pair	energy gained on contact (kJ/mol)
CB(C)CBr with FC(F)F	12